## Conformers, computed (isolated molecules, atoms numbered as in the SMILES, hydrogens last, ±0.1 kcal/mol)

### CCCC(=O)/C=C(/O)c1ccc(C#N)cc1

conformer: shape, relative energy (kcal/mol)
- 1: C1-C2-C3-C4 -72°; C2-C3-C4-O5 -11°; C3-C4-C6-C7 179°; C6-C7-O8-H25 5°; C6-C7-C9-C10 45°, 0.00
- 2: C1-C2-C3-C4 -72°; C2-C3-C4-O5 -10°; C3-C4-C6-C7 175°; C6-C7-O8-H25 -179°; C6-C7-C9-C10 85°, 0.50
- 3: C1-C2-C3-C4 -180°; C2-C3-C4-O5 1°; C3-C4-C6-C7 -179°; C6-C7-O8-H25 -179°; C6-C7-C9-C10 -97°, 0.52
- 4: C1-C2-C3-C4 60°; C2-C3-C4-O5 -112°; C3-C4-C6-C7 -175°; C6-C7-O8-H25 -171°; C6-C7-C9-C10 -126°, 0.62
- 5: C1-C2-C3-C4 -179°; C2-C3-C4-O5 -102°; C3-C4-C6-C7 176°; C6-C7-O8-H25 -172°; C6-C7-C9-C10 56°, 0.73

### CCCC(=O)/C=C(\O)c1ccc(C#N)cc1

- 1: C1-C2-C3-C4 71°; C2-C3-C4-O5 15°; C3-C4-C6-C7 -178°; C6-C7-O8-H25 0°; C6-C7-C9-C10 -18°; hydrogen bond O8-H···O5 1.63 Å, 0.00
- 2: C1-C2-C3-C4 -69°; C2-C3-C4-O5 -23°; C3-C4-C6-C7 178°; C6-C7-O8-H25 0°; C6-C7-C9-C10 -163°; hydrogen bond O8-H···O5 1.62 Å, 0.00
- 3: C1-C2-C3-C4 69°; C2-C3-C4-O5 21°; C3-C4-C6-C7 -178°; C6-C7-O8-H25 0°; C6-C7-C9-C10 -162°; hydrogen bond O8-H···O5 1.62 Å, 0.01
- 4: C1-C2-C3-C4 -180°; C2-C3-C4-O5 -4°; C3-C4-C6-C7 180°; C6-C7-O8-H25 0°; C6-C7-C9-C10 -19°; hydrogen bond O8-H···O5 1.63 Å, 0.04
- 5: C1-C2-C3-C4 -180°; C2-C3-C4-O5 -98°; C3-C4-C6-C7 -178°; C6-C7-O8-H25 0°; C6-C7-C9-C10 -165°; hydrogen bond O8-H···O5 1.62 Å, 0.35

### C=C[C@H]1CC[C@H]([Si](C)(C)[C@](Cl)([C@@H](O)C2CC2)C(F)(F)F)[C@H]2N[C@H]21

- 1: C1-C2-C3-C4 -118°; C5-C6-Si7-C8 44°; C6-Si7-C10-Cl11 80°; Si7-C10-C12-O13 -39°; C10-C12-O13-H40 167°, 0.00
- 2: C1-C2-C3-C4 -1°; C5-C6-Si7-C8 45°; C6-Si7-C10-Cl11 81°; Si7-C10-C12-O13 -40°; C10-C12-O13-H40 166°, 0.17
- 3: C1-C2-C3-C4 -118°; C5-C6-Si7-C8 49°; C6-Si7-C10-Cl11 87°; Si7-C10-C12-O13 174°; C10-C12-O13-H40 -53°, 0.69
- 4: C1-C2-C3-C4 -119°; C5-C6-Si7-C8 -82°; C6-Si7-C10-Cl11 169°; Si7-C10-C12-O13 55°; C10-C12-O13-H40 56°, 0.70
- 5: C1-C2-C3-C4 -118°; C5-C6-Si7-C8 63°; C6-Si7-C10-Cl11 71°; Si7-C10-C12-O13 56°; C10-C12-O13-H40 159°, 1.72

### Cc1ccc(CO[P@](=O)(O)OP(=O)(O)O)cc1

- 1: C4-C5-C6-O7 -84°; C5-C6-O7-P8 -84°; C6-O7-P8-O9 -32°; O7-P8-O10-H25 -70°; O7-P8-O11-P12 63°; hydrogen bond O10-H···O13 1.81 Å, 0.00
- 2: C4-C5-C6-O7 -75°; C5-C6-O7-P8 -67°; C6-O7-P8-O9 -30°; O7-P8-O10-H25 -155°; O7-P8-O11-P12 -179°; hydrogen bond O10-H···O13 2.05 Å; hydrogen bond O14-H···O9 1.94 Å, 0.70
- 3: C4-C5-C6-O7 -111°; C5-C6-O7-P8 65°; C6-O7-P8-O9 163°; O7-P8-O10-H25 -138°; O7-P8-O11-P12 145°; hydrogen bond O10-H···O13 1.73 Å, 0.94
- 4: C4-C5-C6-O7 -112°; C5-C6-O7-P8 77°; C6-O7-P8-O9 -64°; O7-P8-O10-H25 139°; O7-P8-O11-P12 -107°; hydrogen bond O15-H···O9 1.80 Å, 3.34
- 5: C4-C5-C6-O7 -104°; C5-C6-O7-P8 96°; C6-O7-P8-O9 -174°; O7-P8-O10-H25 -175°; O7-P8-O11-P12 -158°; hydrogen bond O15-H···O9 1.83 Å, 4.19

### C1CN[C@H]2CSCC[C@H]2C1

- 1: C5 on C4 axial; C8 on C9 equatorial; N3 on C4 equatorial; C10 on C9 axial, 0.00
- 2: differs in other angles, 4.16
- 3: differs in other angles, 5.62
- 4: differs in other angles, 5.96
- 5: differs in other angles, 6.61

### C1CN[C@H]2CSCC[C@@H]2C1

- 1: C5 on C4 equatorial; C8 on C9 equatorial; N3 on C4 equatorial; C10 on C9 equatorial, 0.00
- 2: differs in other angles, 6.28